# Conformers (calculated, gas phase, atoms numbered as in the SMILES, hydrogens last, from a machine-learned potential, ±0.4 kJ/mol)

## COC(=O)[C@@H]1CCCO[C@@H](F)[C@H](CCO)[C@H]1C#N

conformer  shape                                                                                               energy above the lowest (kJ/mol)
1          C1-O2-C3-O4 0°; O2-C3-C5-C6 -90°; C10-C12-C13-C14 167°; C12-C13-C14-O15 -55°; C13-C14-O15-H35 -69°  0.0
2          C1-O2-C3-O4 -7°; O2-C3-C5-C6 61°; C10-C12-C13-C14 -73°; C12-C13-C14-O15 58°; C13-C14-O15-H35 64°    9.0
3          C1-O2-C3-O4 -5°; O2-C3-C5-C6 70°; C10-C12-C13-C14 -58°; C12-C13-C14-O15 -65°; C13-C14-O15-H35 -64°  9.5
4          C1-O2-C3-O4 -3°; O2-C3-C5-C6 94°; C10-C12-C13-C14 79°; C12-C13-C14-O15 58°; C13-C14-O15-H35 -177°   10.5
5          C1-O2-C3-O4 -4°; O2-C3-C5-C6 75°; C10-C12-C13-C14 98°; C12-C13-C14-O15 57°; C13-C14-O15-H35 55°     12.9

## COC(=O)[C@@H]1CCCO[C@@H]1N(C)c1ccccc1

conformer  shape                                                                                                                energy above the lowest (kJ/mol)
1          C1-O2-C3-O4 -1°; O2-C3-C5-C6 42°; O9-C10-N11-C12 -36°; C10-N11-C13-C14 -162°; C3 on C5 axial; N11 on C10 equatorial  0.0
2          C1-O2-C3-O4 7°; O2-C3-C5-C6 -161°; O9-C10-N11-C12 -47°; C10-N11-C13-C14 50°                                          1.0
3          C1-O2-C3-O4 5°; O2-C3-C5-C6 -141°; O9-C10-N11-C12 49°; C10-N11-C13-C14 -27°; C3 on C5 axial; N11 on C10 equatorial   1.4
4          C1-O2-C3-O4 6°; O2-C3-C5-C6 -159°; O9-C10-N11-C12 -56°; C10-N11-C13-C14 148°                                         3.0

## COC(=O)[C@@H]1CCCO[C@@H]2[C@@H]1OC[C@@H]2S(=O)(=O)c1cccnn1

conformer  shape                                                                           energy above the lowest (kJ/mol)
1          C1-O2-C3-O4 1°; O2-C3-C5-C6 -106°; C13-C14-S15-O16 66°; C14-S15-C18-C19 134°    0.0
2          C1-O2-C3-O4 3°; O2-C3-C5-C6 -129°; C13-C14-S15-O16 171°; C14-S15-C18-C19 -131°  1.2
3          C1-O2-C3-O4 -3°; O2-C3-C5-C6 71°; C13-C14-S15-O16 63°; C14-S15-C18-C19 134°     4.6
4          C1-O2-C3-O4 -1°; O2-C3-C5-C6 -74°; C13-C14-S15-O16 60°; C14-S15-C18-C19 132°    5.8
5          C1-O2-C3-O4 1°; O2-C3-C5-C6 -115°; C13-C14-S15-O16 64°; C14-S15-C18-C19 131°    7.5

## COC(=O)[C@@H]1CCCS[C@@H](C)C1

conformer  shape                              energy above the lowest (kJ/mol)
1          C1-O2-C3-O4 1°; O2-C3-C5-C6 -163°  0.0
2          C1-O2-C3-O4 -2°; O2-C3-C5-C6 -86°  1.5
3          C1-O2-C3-O4 0°; O2-C3-C5-C6 52°    4.4
4          C1-O2-C3-O4 1°; O2-C3-C5-C6 -162°  5.6
5          C1-O2-C3-O4 0°; O2-C3-C5-C6 58°    8.9